Conformers, calculated (gas phase, atoms numbered as in the SMILES, hydrogens last, ±0.4 kJ/mol)

C=CN1CC[C@@H](C(N)=O)CC1=O

conformer: shape, energy above the lowest (kJ/mol)
1: C1-C2-N3-C4 0°; C5-C6-C7-N8 127°; C6-C7-N8-H21 -6°, 0.00
2: C1-C2-N3-C4 1°; C5-C6-C7-N8 -122°; C6-C7-N8-H21 -177°, 0.69
3: C1-C2-N3-C4 8°; C5-C6-C7-N8 106°; C6-C7-N8-H21 -3°; hydrogen bond N8-H···O12 2.28 Å, 8.62
4: C1-C2-N3-C4 2°; C5-C6-C7-N8 57°; C6-C7-N8-H21 175°, 9.63
5: C1-C2-N3-C4 -5°; C5-C6-C7-N8 -144°; C6-C7-N8-H21 0°, 9.98

C=CN1CC[C@@H](C)CC1=O

1: C1-C2-N3-C4 1°, 0.00
2: C1-C2-N3-C4 -1°, 3.17
3: C1-C2-N3-C4 -1°, 14.79
4: C1-C2-N3-C4 4°, 14.81
5: C1-C2-N3-C4 174°, 17.45

C=CN1CC[C@@H](CC)CC1=O

1: C1-C2-N3-C4 2°; C5-C6-C7-C8 -178°, 0.00
2: C1-C2-N3-C4 1°; C5-C6-C7-C8 -67°, 0.14
3: C1-C2-N3-C4 6°; C5-C6-C7-C8 -61°, 13.63
4: C1-C2-N3-C4 -2°; C5-C6-C7-C8 -62°, 13.66
5: C1-C2-N3-C4 6°; C5-C6-C7-C8 -170°, 14.36

C=CN1CC[C@@H](CN)CC1=O

1: C1-C2-N3-C4 2°; C5-C6-C7-N8 -64°; C6-C7-N8-H22 172°, 0.00
2: C1-C2-N3-C4 1°; C5-C6-C7-N8 -178°; C6-C7-N8-H22 57°, 2.83
3: C1-C2-N3-C4 1°; C5-C6-C7-N8 60°; C6-C7-N8-H22 -162°, 2.95
4: C1-C2-N3-C4 1°; C5-C6-C7-N8 -65°; C6-C7-N8-H22 61°, 2.96
5: C1-C2-N3-C4 0°; C5-C6-C7-N8 -174°; C6-C7-N8-H22 -75°, 5.75